## Conformers of CP(C)c1cccc(NS(=O)(=O)[C@@H]2CC[C@@H]3CCCC[C@H]3SC2)c1, calculated (isolated molecules, atoms numbered as in the SMILES, hydrogens last, ±0.4 kJ/mol)

conformer,shape,relative energy (kJ/mol)
1,C1-P2-C4-C5 6°; C7-C8-N9-S10 -56°; C8-N9-S10-O11 46°; N9-S10-C13-C14 63°; C15 on C16 equatorial; S22 on C21 equatorial,0.0
2,C1-P2-C4-C5 135°; C7-C8-N9-S10 58°; C8-N9-S10-O11 -178°; N9-S10-C13-C14 58°; C15 on C16 equatorial; S22 on C21 equatorial,0.6
3,C1-P2-C4-C5 14°; C7-C8-N9-S10 -140°; C8-N9-S10-O11 161°; N9-S10-C13-C14 -176°; C15 on C16 equatorial; S22 on C21 equatorial,4.1
4,C1-P2-C4-C5 -110°; C7-C8-N9-S10 -59°; C8-N9-S10-O11 65°; N9-S10-C13-C14 -63°; C15 on C16 equatorial; S22 on C21 equatorial,5.1
5,C1-P2-C4-C5 68°; C7-C8-N9-S10 56°; C8-N9-S10-O11 165°; N9-S10-C13-C14 -175°; C15 on C16 equatorial; S22 on C21 equatorial,5.3